Bonds broken and formed (calculated, gas phase, 298.15 K, bond dissociation enthalpies in kcal/mol, ±0.5 kcal/mol)

CSc1cccc(O)n1 + ClCl → CSc1nc(O)ccc1Cl + Cl
Broken: C-H in CSc1cccc(O)n1 115.2, Cl-Cl in ClCl 57.8
Formed: C-Cl in CSc1nc(O)ccc1Cl 97.9, H-Cl in Cl 103.0
ΔH = 173.0 - 200.9 = -27.9 kcal/mol